# Acidities (calculated, isolated molecules, 298.15 K, from a machine-learned potential, ±2 kJ/mol)

## OCc1ccc(S)cn1

ion formed	atom	deprotonation enthalpy (kJ/mol)
OCc1ccc([S-])cn1	S	1382.7
[O-]Cc1ccc(S)cn1	O	1532.4

## NCNc1cccnc1

ion formed	atom	deprotonation enthalpy (kJ/mol)
NC[N-]c1cccnc1	N	1495.0
[NH-]CNc1cccnc1	N	1586.6